Electron affinities of radicals, computed (isolated molecules, 298.15 K, machine-learned potential, ±0.5 kcal/mol):

{"radical": "OCOC1=NN=N[N]1", "anion": "OCOc1nnn[n-]1", "electron_affinity_kcal_per_mol": 91.7}
{"radical": "N#C[C](N)C(=O)OCC(=O)O", "anion": "N#C[C-](N)C(=O)OCC(=O)O", "electron_affinity_kcal_per_mol": 61.3}
{"radical": "N#CC([NH])C(=O)OCC(=O)O", "anion": "N#CC([NH-])C(=O)OCC(=O)O", "electron_affinity_kcal_per_mol": 55.5}
{"radical": "N#CC(N)C(=O)O[CH]C(=O)O", "anion": "N#CC(N)C(=O)O[CH-]C(=O)O", "electron_affinity_kcal_per_mol": 55.6}
{"radical": "N#CC(N)C(=O)OCC([O])=O", "anion": "N#CC(N)C(=O)OCC(=O)[O-]", "electron_affinity_kcal_per_mol": 102.2}
{"radical": "[CH2]C(=O)Oc1ncccc1C(F)(F)F", "anion": "[CH2-]C(=O)Oc1ncccc1C(F)(F)F", "electron_affinity_kcal_per_mol": 54.5}
{"radical": "C=NC(=O)[CH]N(C)C", "anion": "C=NC(=O)[CH-]N(C)C", "electron_affinity_kcal_per_mol": 31.2}
{"radical": "CSC([O])CC(=O)CN(C)C", "anion": "CSC([O-])CC(=O)CN(C)C", "electron_affinity_kcal_per_mol": 67.6}
{"radical": "CSC(O)[CH]C(=O)CN(C)C", "anion": "CSC(O)[CH-]C(=O)CN(C)C", "electron_affinity_kcal_per_mol": 57.6}
{"radical": "CSC(O)CC(=O)[CH]N(C)C", "anion": "CSC(O)CC(=O)[CH-]N(C)C", "electron_affinity_kcal_per_mol": 42.5}
{"radical": "[NH]Cc1cnc(CO)nc1", "anion": "[NH-]Cc1cnc(CO)nc1", "electron_affinity_kcal_per_mol": 36.7}
{"radical": "NCc1cnc(C[O])nc1", "anion": "NCc1cnc(C[O-])nc1", "electron_affinity_kcal_per_mol": 48.4}
{"radical": "COC(=O)C1=C[N]C(C(C)C)=N1", "anion": "COC(=O)c1c[n-]c(C(C)C)n1", "electron_affinity_kcal_per_mol": 71.6}